# Calculated geometry (gas phase, Å, at the energy minimum)

## FC(F)(F)/C=C/CC1CCC1, C8H11F3

Rotational constants (GHz): 2.783, 0.414, 0.394

22
C8H11F3
F 1.95 -1.24 -3.41
C 0.72 -0.70 -3.47
F 0.08 -1.34 -4.46
F 0.86 0.57 -3.84
C 0.01 -0.86 -2.17
C -0.46 0.17 -1.47
C -1.16 0.04 -0.16
C -0.37 0.68 0.97
C -0.88 0.50 2.42
C 0.60 0.39 2.87
C 0.96 0.03 1.41
H -0.12 -1.89 -1.85
H -0.30 1.17 -1.85
H -2.14 0.51 -0.22
H -1.32 -1.02 0.07
H -0.21 1.74 0.76
H -1.49 1.29 2.85
H -1.39 -0.46 2.52
H 0.84 -0.33 3.64
H 1.00 1.37 3.14
H 0.93 -1.05 1.25
H 1.89 0.42 0.99

## FC(F)(F)/C=C\CC1CCC1, C8H11F3

Rotational constants (GHz): 2.350, 0.542, 0.517

22
C8H11F3
F -1.07 2.40 -3.36
C -0.40 1.67 -2.47
F 0.90 1.72 -2.82
F -0.49 2.30 -1.29
C -0.93 0.27 -2.42
C -0.44 -0.69 -1.64
C 0.69 -0.57 -0.66
C 0.23 -0.90 0.75
C 1.23 -0.72 1.91
C 0.05 -0.23 2.78
C -0.72 0.07 1.48
H -1.76 0.08 -3.09
H -0.91 -1.66 -1.69
H 1.47 -1.27 -0.95
H 1.12 0.43 -0.67
H -0.19 -1.91 0.78
H 1.80 -1.59 2.25
H 1.92 0.10 1.69
H 0.24 0.60 3.47
H -0.40 -1.05 3.33
H -1.79 -0.13 1.46
H -0.55 1.10 1.14

## Cc1[nH]nnc1NC(C)C, C6H12N4

Rotational constants (GHz): 2.407, 0.912, 0.754

22
C6H12N4
C -1.31 0.37 -2.15
C -1.53 0.83 -0.76
N -2.72 1.20 -0.23
N -2.61 1.59 1.05
N -1.36 1.46 1.38
C -0.66 1.00 0.30
N 0.72 0.76 0.32
C 1.10 -0.51 0.96
C 2.61 -0.50 1.17
C 0.68 -1.68 0.10
H -1.78 1.04 -2.87
H -1.71 -0.63 -2.30
H -0.24 0.35 -2.34
H -3.62 1.24 -0.68
H 1.17 1.52 0.81
H 0.61 -0.60 1.94
H 2.93 -1.42 1.66
H 3.12 -0.41 0.21
H 2.91 0.34 1.80
H -0.40 -1.68 -0.07
H 0.94 -2.62 0.58
H 1.18 -1.63 -0.87

## CC(C)[C@@H]1C[C@@H]1N(C)[C@@H](O)[C@@H](C)O, C10H21NO2

Rotational constants (GHz): 1.390, 0.456, 0.402

34
C10H21NO2
C -3.02 -0.65 -1.67
C -2.33 0.02 -0.49
C -3.37 0.65 0.43
C -1.49 -1.00 0.27
C -0.67 -0.58 1.46
C 0.02 -1.04 0.21
N 0.75 -0.10 -0.61
C 0.68 -0.53 -2.01
C 2.16 -0.00 -0.18
O 2.88 0.76 -1.10
C 2.23 0.64 1.20
C 3.65 0.77 1.70
O 1.68 1.95 1.10
H -2.32 -1.16 -2.33
H -3.57 0.09 -2.27
H -3.74 -1.38 -1.31
H -1.66 0.80 -0.85
H -4.03 -0.12 0.83
H -3.98 1.37 -0.12
H -2.91 1.17 1.27
H -1.96 -1.97 0.35
H -0.63 0.48 1.66
H -0.64 -1.21 2.33
H 0.45 -2.04 0.24
H -0.35 -0.52 -2.33
H 1.25 0.15 -2.63
H 1.08 -1.54 -2.14
H 2.62 -1.00 -0.17
H 2.69 1.68 -0.89
H 1.66 0.05 1.91
H 3.66 1.28 2.67
H 4.10 -0.21 1.83
H 4.26 1.34 1.00
H 0.85 1.84 0.61

## CC(C)[C@@H]1C[C@@H]1N(C)[C@@H](O)[C@H](C)O, C10H21NO2

Rotational constants (GHz): 1.327, 0.432, 0.412

34
C10H21NO2
C 2.84 1.31 -1.66
C 2.19 0.18 -0.87
C 3.24 -0.88 -0.52
C 1.06 -0.45 -1.66
C -0.17 0.35 -1.99
C -0.27 -0.80 -1.04
N -0.53 -0.50 0.34
C -0.12 -1.60 1.21
C -1.89 -0.06 0.57
O -2.85 -1.11 0.54
C -2.03 0.63 1.92
C -3.35 1.35 2.05
O -0.98 1.57 2.06
H 3.23 0.93 -2.61
H 2.12 2.09 -1.89
H 3.66 1.75 -1.10
H 1.78 0.59 0.05
H 3.71 -1.26 -1.43
H 2.81 -1.72 0.02
H 4.03 -0.45 0.10
H 1.39 -1.13 -2.43
H -0.23 1.34 -1.54
H -0.61 0.26 -2.97
H -0.73 -1.72 -1.41
H 0.94 -1.80 1.04
H -0.25 -1.33 2.25
H -0.68 -2.52 1.01
H -2.11 0.67 -0.22
H -3.00 -1.36 -0.38
H -1.96 -0.14 2.70
H -3.38 1.87 3.01
H -3.45 2.08 1.26
H -4.17 0.64 2.00
H -0.24 1.20 1.57

## O=[N+]([O-])c1ccc(CCS)cc1, C8H9NO2S

Rotational constants (GHz): 1.950, 0.378, 0.357

21
C8H9NO2S
O -0.73 2.21 3.62
N -1.41 2.05 2.61
O -2.45 2.65 2.37
C -0.93 1.08 1.62
C -1.67 0.89 0.46
C -1.20 -0.03 -0.48
C -0.03 -0.74 -0.26
C 0.50 -1.70 -1.29
C 1.68 -1.13 -2.07
S 1.25 0.29 -3.12
C 0.69 -0.52 0.92
C 0.25 0.39 1.87
H -2.57 1.45 0.31
H -1.76 -0.19 -1.39
H -0.30 -1.97 -1.98
H 0.83 -2.62 -0.79
H 2.49 -0.85 -1.40
H 2.06 -1.87 -2.76
H 0.91 1.12 -2.12
H 1.60 -1.08 1.11
H 0.78 0.57 2.79